Reaction enthalpies from bond strengths (calculated, gas phase, 298.15 K, bond dissociation enthalpies in kJ/mol, from a machine-learned potential, ±2 kJ/mol)

NCc1ccc2ccc(Br)cc2n1 + [H][H] → Br + NCc1ccc2ccccc2n1: ΔH -58 kJ/mol
  broken: Br-C in NCc1ccc2ccc(Br)cc2n1 343, H-H in [H][H] 435
  formed: Br-H in Br 365, C-H in NCc1ccc2ccccc2n1 471

N#CN1CCC(N)CC1 + [H][H] → C#N + NC1CCNCC1: ΔH -25 kJ/mol
  broken: C-N in N#CN1CCC(N)CC1 466, H-H in [H][H] 435
  formed: C-H in C#N 528, N-H in NC1CCNCC1 398

CS(=O)(=O)COc1cccc(-c2ccccc2)c1 + Br → CS(=O)(=O)CBr + Oc1cccc(-c2ccccc2)c1: ΔH -14 kJ/mol
  broken: C-O in CS(=O)(=O)COc1cccc(-c2ccccc2)c1 276, Br-H in Br 365
  formed: C-Br in CS(=O)(=O)CBr 288, O-H in Oc1cccc(-c2ccccc2)c1 367

CC(C)c1cncc(Cl)c1 + S → CC(C)c1cc(Cl)cnc1S + [H][H]: ΔH 41 kJ/mol
  broken: C-H in CC(C)c1cncc(Cl)c1 449, S-H in S 380
  formed: C-S in CC(C)c1cc(Cl)cnc1S 353, H-H in [H][H] 435